Proton affinities of O=[N+]([O-])NC=CO, calculated (isolated molecules, 298.15 K, from a machine-learned potential, ±0.019 eV):

ion formed: atom, proton affinity (eV)
O=[N+]([O-])NC=C[OH2+]: O, 7.286